Calculated geometry (gas phase, Å, at the energy minimum):

28
C11H13N2OP
C 0.16 -1.30 -1.96
C -1.45 -2.74 -3.03
H -0.70 2.68 3.39
C 0.15 0.85 0.36
C -0.34 1.67 3.61
H 2.49 2.95 0.65
H -0.33 1.54 4.69
H -0.59 0.12 0.64
C 1.58 -0.33 3.23
C 1.04 1.51 1.19
C -0.28 -2.57 -2.30
H 0.75 -0.89 2.80
N 1.76 2.32 0.38
C 0.44 1.35 -0.92
H -1.79 -3.74 -3.29
H 0.30 -3.43 -2.00
O -0.20 1.10 -2.09
N 1.42 2.24 -0.92
C -1.76 -0.35 -3.08
H 2.51 -0.65 2.76
H -3.10 -1.75 -3.99
C -2.19 -1.63 -3.42
H -1.02 0.95 3.16
H 1.07 -1.16 -1.40
P 1.37 1.48 2.98
H 1.64 -0.53 4.30
H -2.32 0.53 -3.38
C -0.59 -0.19 -2.35

Structure: CP(C)c1cc(Oc2ccccc2)n[nH]1